## Enthalpies of isomers, computed (isolated molecules, 298.15 K, ±0.3 kcal/mol)

### C14H15N3O5S

isomer	enthalpy above the lowest of these (kcal/mol)
CNc1noc(COc2cc(/C=N\O)ccc2SC)c1C(=O)O	1.9
CNc1noc(COc2cc(/C=N/O)ccc2SC)c1C(=O)O	0.0

### C16H24N2O2S

isomer	enthalpy above the lowest of these (kcal/mol)
COc1c(CO)cccc1/N=N/[C@@H]1CCCCC[C@H](S)C1	0.6
COc1c(CO)cccc1/N=N/[C@@H]1CCCCC[C@@H](S)C1	0.0

### C12H23N3

isomer	enthalpy above the lowest of these (kcal/mol)
C1CN[C@@H]2CC[C@@H]3NCNC[C@@H]3C[C@H]2C1	5.4
C1CN[C@@H]2CC[C@@H]3NCNC[C@H]3C[C@H]2C1	3.8
C1CN[C@@H]2CC[C@@H]3NCNC[C@H]3C[C@@H]2C1	1.2
C1CN[C@@H]2CC[C@H]3NCNC[C@@H]3C[C@@H]2C1	0.0